## Bond dissociation enthalpies of O=CCCCCON=O (calculated, isolated molecules, 298.15 K, from a machine-learned potential, ±2 kJ/mol)

bond	radicals formed	bond dissociation enthalpy (kJ/mol)
C-C	formyl radical, [CH]=O + [CH2]CCCON=O	352.2
C-C	[CH2]C=O + [CH2]CCON=O	348.4
C-C	[CH2]CC=O + [CH2]CON=O	378.5
C-C	[CH2]CCC=O + [CH2]ON=O	369.4
C-O	[CH2]CCCC=O + [O]N=O	254.5
N-O	[O]CCCCC=O + [N]=O	174.0
C-H	O=[C]CCCCON=O + hydrogen atom, [H]	374.6
C-H	O=C[CH]CCCON=O + hydrogen atom, [H]	381.0
C-H	O=CC[CH]CCON=O + hydrogen atom, [H]	416.9
C-H	O=CCC[CH]CON=O + hydrogen atom, [H]	418.9
C-H	O=CCCC[CH]ON=O + hydrogen atom, [H]	405.3